Heats of reaction (calculated, gas phase, 298.15 K, from a machine-learned potential, ±2 kJ/mol)

reaction: type, ΔH (kJ/mol)
C=CCC(=S)OC + C=CC=C -> COC(=S)CC1CC=CCC1: Diels-Alder reaction with 1,3-butadiene, -170.9
C=CCC(=S)OC + O -> COC(=S)CCCO: addition of water to the C=C bond, -42.0
C=CCCOC(C)=S + Cl -> CC(=S)OCCCCCl: addition of hydrogen chloride to the C=C bond, -64.1
C=CCCOC(C)=S + C=CC=C -> CC(=S)OCCC1CC=CCC1: Diels-Alder reaction with 1,3-butadiene, -167.4
C=CCOC(=S)CC#N + [H][H] -> CCCOC(=S)CC#N: hydrogenation of the C=C bond, -135.5
C=CCOC(=S)CC#N + O -> CC(O)COC(=S)CC#N: addition of water to the C=C bond, -59.7
C=CCOC(=S)CCl + ClCl -> C=CC(Cl)OC(=S)CCl + Cl: chlorination of a saturated carbon, -120.5
C=CCOC(=S)CCl + C -> C=CCOC=S + CCCl: exchange of groups with methane, 17.4
C=CCOC(C)=S + Cl -> CC(=S)OCCCCl: addition of hydrogen chloride to the C=C bond, -67.8
C=CCOC(C)=S + C -> C=CCOC=S + CC: exchange of groups with methane, 37.2
CC#CCOC(C)=S + C -> C#CC + CCOC(C)=S: exchange of groups with methane, 8.8
CC#CCOC(C)=S + ClCl -> CC#CC(Cl)OC(C)=S + Cl: chlorination of a saturated carbon, -111.2